Conformers, calculated (isolated molecules, atoms numbered as in the SMILES, hydrogens last, ±0.004 eV)

CC(=O)[C@]12CCO[C@@H](S(=O)(=O)NC(=O)c3cscn3)C[C@H]1CCN2:

{"conformer": "1", "shape": "C1-C2-C4-C5 -40°; O7-C8-S9-O10 -171°; C8-S9-N12-C13 -60°; S9-N12-C13-O14 0°; N12-C13-C15-C16 178°", "delta_e_ev": 0.000}
{"conformer": "2", "shape": "C1-C2-C4-C5 -39°; O7-C8-S9-O10 -158°; C8-S9-N12-C13 81°; S9-N12-C13-O14 -4°; N12-C13-C15-C16 -179°", "delta_e_ev": 0.018}
{"conformer": "3", "shape": "C1-C2-C4-C5 -178°; O7-C8-S9-O10 63°; C8-S9-N12-C13 -52°; S9-N12-C13-O14 -7°; N12-C13-C15-C16 177°", "delta_e_ev": 0.068}
{"conformer": "4", "shape": "C1-C2-C4-C5 -81°; O7-C8-S9-O10 60°; C8-S9-N12-C13 -101°; S9-N12-C13-O14 -142°; N12-C13-C15-C16 -159°", "delta_e_ev": 0.121}
{"conformer": "5", "shape": "C1-C2-C4-C5 -88°; O7-C8-S9-O10 62°; C8-S9-N12-C13 86°; S9-N12-C13-O14 -2°; N12-C13-C15-C16 -178°", "delta_e_ev": 0.128}

CC(=O)[C@]12CCO[C@@H](S(=O)(=O)NC(=O)c3cscn3)C[C@@H]1CCN2:

{"conformer": "1", "shape": "C1-C2-C4-C5 -34°; O7-C8-S9-O10 85°; C8-S9-N12-C13 61°; S9-N12-C13-O14 -4°; N12-C13-C15-C16 180°", "delta_e_ev": 0.000}
{"conformer": "2", "shape": "C1-C2-C4-C5 155°; O7-C8-S9-O10 -171°; C8-S9-N12-C13 -56°; S9-N12-C13-O14 -2°; N12-C13-C15-C16 178°", "delta_e_ev": 0.003}
{"conformer": "3", "shape": "C1-C2-C4-C5 -95°; O7-C8-S9-O10 -66°; C8-S9-N12-C13 -89°; S9-N12-C13-O14 14°; N12-C13-C15-C16 -179°", "delta_e_ev": 0.133}
{"conformer": "4", "shape": "C1-C2-C4-C5 -34°; O7-C8-S9-O10 -56°; C8-S9-N12-C13 -90°; S9-N12-C13-O14 17°; N12-C13-C15-C16 -179°", "delta_e_ev": 0.152}
{"conformer": "5", "shape": "C1-C2-C4-C5 -67°; O7-C8-S9-O10 -46°; C8-S9-N12-C13 -90°; S9-N12-C13-O14 16°; N12-C13-C15-C16 180°", "delta_e_ev": 0.197}